Calculated conformers of COCOc1ncnc(C(=O)O)c1O (gas phase, atoms numbered as in the SMILES, hydrogens last, ±0.4 kJ/mol)

conformer: shape | ΔE (kJ/mol)
- 1: C1-O2-C3-O4 69°; O2-C3-O4-C5 79°; C3-O4-C5-N6 9°; N8-C9-C10-O11 -180°; C9-C10-O12-H21 0°; hydrogen bond O12-H···N8 2.01 Å; hydrogen bond O14-H···O11 1.80 Å | 0.0
- 2: C1-O2-C3-O4 69°; O2-C3-O4-C5 178°; C3-O4-C5-N6 -1°; N8-C9-C10-O11 -180°; C9-C10-O12-H21 0°; hydrogen bond O12-H···N8 2.01 Å; hydrogen bond O14-H···O11 1.80 Å | 1.6
- 3: C1-O2-C3-O4 -180°; O2-C3-O4-C5 180°; C3-O4-C5-N6 0°; N8-C9-C10-O11 180°; C9-C10-O12-H21 0°; hydrogen bond O12-H···N8 2.01 Å; hydrogen bond O14-H···O11 1.80 Å | 16.9
- 4: C1-O2-C3-O4 68°; O2-C3-O4-C5 80°; C3-O4-C5-N6 9°; N8-C9-C10-O11 -179°; C9-C10-O12-H21 -180°; hydrogen bond O14-H···O11 1.77 Å | 18.5
- 5: C1-O2-C3-O4 -69°; O2-C3-O4-C5 -179°; C3-O4-C5-N6 1°; N8-C9-C10-O11 -180°; C9-C10-O12-H21 -180°; hydrogen bond O14-H···O11 1.77 Å | 19.7